Calculated conformers of COC(=O)CN(C)[C@@H]1C[C@@H](S(=O)(=O)c2nnn[nH]2)C[C@H]2CC[C@H]21 (gas phase, atoms numbered as in the SMILES, hydrogens last, ±0.004 eV)

conformer	shape	energy above the lowest (eV)
1	C1-O2-C3-O4 0°; O2-C3-C5-N6 143°; C3-C5-N6-C7 73°; C5-N6-C8-C9 -66°; C9-C10-S11-O12 -173°	0.000
2	C1-O2-C3-O4 0°; O2-C3-C5-N6 177°; C3-C5-N6-C7 -70°; C5-N6-C8-C9 153°; C9-C10-S11-O12 76°; N6 on C8 axial; S11 on C10 equatorial; C21 on C20 axial; C22 on C23 axial	0.113
3	C1-O2-C3-O4 -2°; O2-C3-C5-N6 165°; C3-C5-N6-C7 139°; C5-N6-C8-C9 177°; C9-C10-S11-O12 74°; N6 on C8 axial; S11 on C10 equatorial; C21 on C20 axial; C22 on C23 axial	0.175
4	C1-O2-C3-O4 -1°; O2-C3-C5-N6 179°; C3-C5-N6-C7 -74°; C5-N6-C8-C9 -73°; C9-C10-S11-O12 71°	0.218
5	C1-O2-C3-O4 -3°; O2-C3-C5-N6 169°; C3-C5-N6-C7 -76°; C5-N6-C8-C9 -63°; C9-C10-S11-O12 49°	0.233